# Geometry and vibrations, computed (gas phase, Å, at the energy minimum)

## C=CC[C@](N)(C#N)Cc1ccc(C)cc1, C13H16N2

Harmonic vibrations (cm^-1): 18, 34, 52, 72, 81, 82, 134, 170, 188, 211, 278, 315, 325, 338, 366, 398, 414, 420, 433, 492, 528, 576, 599, 651, 687, 710, 740, 774, 830, 855, 858, 887, 896, 922, 946, 966, 971, 987, 1006, 1018, 1030, 1042, 1065, 1068, 1132, 1147, 1192, 1206, 1233, 1238, 1248, 1258, 1314, 1326, 1335, 1353, 1356, 1374, 1418, 1445, 1461, 1480, 1485, 1497, 1502, 1556, 1622, 1657, 1666, 1696, 2270, 3029, 3039, 3055, 3098, 3106, 3112, 3129, 3143, 3156, 3168, 3172, 3184, 3190, 3238, 3491, 3579
Zero-point energy: 164.1 kcal/mol
Entropy at 298.15 K (vibrations below 60 cm^-1 counted as 60): 523.3 J/(mol K)
Rotational constants (GHz): 1.321, 0.308, 0.297

31
C13H16N2
C -3.505 -2.688 -1.440
C -3.408 -1.423 -1.034
C -2.982 -1.022 0.342
C -1.710 -0.157 0.384
N -1.446 0.185 1.774
C -1.942 1.051 -0.448
N -2.150 1.997 -1.082
C -0.509 -0.939 -0.178
C 0.794 -0.195 -0.076
C 1.172 0.731 -1.050
C 2.360 1.440 -0.932
C 3.210 1.247 0.157
C 4.480 2.037 0.296
C 2.836 0.315 1.123
C 1.645 -0.394 1.011
H -3.827 -2.933 -2.442
H -3.269 -3.510 -0.777
H -3.654 -0.621 -1.722
H -3.782 -0.452 0.823
H -2.787 -1.900 0.958
H -2.200 0.747 2.148
H -0.595 0.731 1.844
H -0.722 -1.196 -1.216
H -0.456 -1.866 0.393
H 0.530 0.901 -1.905
H 2.634 2.151 -1.701
H 4.876 2.318 -0.678
H 5.242 1.465 0.824
H 4.306 2.954 0.860
H 3.484 0.139 1.972
H 1.375 -1.116 1.771

## C[C@](O)(c1nnc[nH]1)[C@](O)(OC/C=C\[N+](=O)[O-])C1CCCC1, C13H20N4O5

Harmonic vibrations (cm^-1): 16, 32, 46, 48, 56, 71, 77, 98, 112, 145, 157, 191, 196, 211, 254, 280, 294, 300, 328, 340, 353, 360, 366, 374, 382, 410, 461, 496, 531, 564, 600, 610, 611, 627, 636, 677, 686, 755, 762, 780, 789, 816, 821, 842, 871, 906, 918, 929, 945, 949, 966, 969, 973, 1006, 1009, 1024, 1038, 1050, 1054, 1057, 1065, 1098, 1114, 1121, 1138, 1166, 1192, 1210, 1217, 1224, 1228, 1242, 1262, 1292, 1299, 1317, 1319, 1322, 1335, 1348, 1351, 1354, 1396, 1398, 1403, 1405, 1408, 1438, 1458, 1468, 1494, 1499, 1502, 1506, 1509, 1527, 1533, 1579, 1596, 1698, 3033, 3043, 3052, 3058, 3060, 3070, 3088, 3094, 3106, 3114, 3124, 3134, 3143, 3150, 3206, 3259, 3282, 3560, 3663, 3800
Zero-point energy: 216.3 kcal/mol
Entropy at 298.15 K (vibrations below 60 cm^-1 counted as 60): 632.3 J/(mol K)
Rotational constants (GHz): 0.446, 0.173, 0.144

42
C13H20N4O5
C -0.109 2.751 -0.586
C 0.360 1.379 -1.062
O 1.727 1.445 -1.443
C -0.387 1.031 -2.309
N -1.653 0.709 -2.366
N -1.962 0.460 -3.690
C -0.867 0.657 -4.372
N 0.155 1.023 -3.547
C 0.164 0.268 0.022
O -1.189 0.114 0.328
O 0.859 0.711 1.182
C 0.111 1.331 2.222
C -0.518 0.309 3.121
C -1.183 0.498 4.258
N -1.411 1.808 4.830
O -2.024 1.842 5.889
O -0.985 2.792 4.234
C 0.835 -1.061 -0.348
C 0.755 -2.107 0.765
C 1.225 -3.375 0.060
C 0.549 -3.305 -1.318
C 0.262 -1.805 -1.569
H -1.160 2.730 -0.304
H 0.490 3.082 0.259
H 0.019 3.462 -1.400
H 2.226 1.591 -0.633
H -0.768 0.553 -5.437
H 1.117 1.217 -3.762
H -1.707 0.201 -0.493
H 0.827 1.933 2.776
H -0.654 2.002 1.841
H -0.420 -0.718 2.798
H -1.612 -0.284 4.859
H 1.890 -0.846 -0.528
H 1.360 -1.847 1.631
H -0.286 -2.219 1.080
H 2.310 -3.342 -0.051
H 0.979 -4.285 0.605
H 1.171 -3.740 -2.098
H -0.386 -3.864 -1.308
H 0.704 -1.457 -2.501
H -0.812 -1.641 -1.640